# Geometry, computed (isolated molecules, Å, at the energy minimum)

## CC(C)(C)C(=O)CC(=O)c1ccc(F)cc1, C13H15FO2

Rotational constants (GHz): 1.031, 0.295, 0.269

31
CC(C)(C)C(=O)CC(=O)c1ccc(F)cc1 C13H15FO2
C -0.69 -2.76 -1.10
C -1.42 -1.50 -0.65
C -2.91 -1.62 -0.93
C -1.21 -1.30 0.86
C -0.88 -0.25 -1.35
O -1.61 0.68 -1.62
C 0.60 -0.16 -1.70
C 1.53 -0.13 -0.49
O 2.23 -1.09 -0.23
C 1.55 1.09 0.36
C 2.41 1.11 1.46
C 2.46 2.21 2.29
C 1.64 3.29 2.00
F 1.69 4.37 2.81
C 0.78 3.31 0.92
C 0.74 2.20 0.09
H -0.79 -2.92 -2.18
H -1.12 -3.63 -0.60
H 0.37 -2.73 -0.86
H -3.45 -0.75 -0.58
H -3.10 -1.73 -2.00
H -3.30 -2.51 -0.43
H -0.15 -1.27 1.13
H -1.66 -2.13 1.39
H -1.68 -0.37 1.20
H 0.89 -1.03 -2.29
H 0.73 0.75 -2.29
H 3.03 0.24 1.65
H 3.12 2.25 3.15
H 0.16 4.18 0.75
H 0.06 2.20 -0.74

## CC(C)(C)C(=O)CC(=O)c1ccco1, C11H14O3

Rotational constants (GHz): 1.234, 0.460, 0.391

28
CC(C)(C)C(=O)CC(=O)c1ccco1 C11H14O3
C 1.46 0.78 2.53
C 0.33 0.01 1.85
C -0.88 0.94 1.65
C -0.08 -1.19 2.70
C 0.79 -0.44 0.46
O 1.79 0.00 -0.06
C -0.04 -1.49 -0.26
C 0.25 -1.50 -1.74
O 0.81 -2.42 -2.29
C -0.18 -0.32 -2.50
C -0.03 0.02 -3.81
C -0.64 1.30 -3.96
C -1.11 1.64 -2.73
O -0.84 0.67 -1.83
H 2.33 0.15 2.66
H 1.12 1.13 3.51
H 1.76 1.64 1.93
H -0.61 1.80 1.04
H -1.21 1.30 2.62
H -1.71 0.43 1.17
H -0.37 -0.85 3.69
H -0.93 -1.72 2.27
H 0.75 -1.89 2.81
H 0.21 -2.47 0.14
H -1.11 -1.32 -0.08
H 0.46 -0.58 -4.56
H -0.71 1.89 -4.85
H -1.63 2.50 -2.35

## CC(C)C(=O)CC(=O)B(O)O, C6H11BO4

Rotational constants (GHz): 1.900, 0.671, 0.561

22
CC(C)C(=O)CC(=O)B(O)O C6H11BO4
C -1.27 -1.40 -0.76
C 0.04 -0.94 -1.41
C -0.18 -0.42 -2.82
C 0.66 0.11 -0.52
O 0.77 1.27 -0.86
C 1.12 -0.34 0.86
C 0.24 0.24 1.97
O -0.39 -0.52 2.68
B 0.16 1.83 2.27
O -0.42 2.17 3.44
O 0.65 2.78 1.45
H -1.12 -1.79 0.25
H -1.98 -0.57 -0.70
H -1.72 -2.19 -1.36
H 0.73 -1.79 -1.42
H -0.60 -1.21 -3.44
H -0.87 0.42 -2.81
H 0.75 -0.08 -3.26
H 2.13 0.06 0.99
H 1.14 -1.42 0.95
H -0.73 1.39 3.90
H 0.90 2.42 0.59

## CC(C)C(=O)CC(=O)C(=O)O, C7H10O4

Rotational constants (GHz): 2.089, 0.659, 0.596

21
CC(C)C(=O)CC(=O)C(=O)O C7H10O4
C 0.73 -2.05 -1.07
C -0.39 -1.05 -0.81
C -1.75 -1.73 -0.72
C -0.10 -0.25 0.44
O -0.82 -0.24 1.42
C 1.19 0.57 0.46
C 0.92 1.84 1.21
O 1.48 2.21 2.21
C -0.17 2.75 0.60
O -0.71 2.48 -0.44
O -0.41 3.83 1.32
H 0.55 -2.58 -2.00
H 0.78 -2.79 -0.27
H 1.71 -1.56 -1.15
H -0.40 -0.31 -1.62
H -2.54 -1.01 -0.54
H -1.96 -2.26 -1.65
H -1.76 -2.45 0.09
H 1.97 0.02 0.98
H 1.51 0.80 -0.55
H 0.17 3.79 2.09

## CC(C)C(=O)CC(=O)CO, C7H12O3

Rotational constants (GHz): 2.141, 0.898, 0.702

22
CC(C)C(=O)CC(=O)CO C7H12O3
C 1.16 -0.37 2.50
C 1.23 0.08 1.05
C 1.05 1.60 0.92
C 0.17 -0.58 0.20
O -0.79 -1.16 0.69
C 0.32 -0.46 -1.31
C -0.85 0.34 -1.87
O -0.71 1.49 -2.24
C -2.21 -0.33 -1.94
O -2.20 -1.71 -1.65
H 1.95 0.11 3.08
H 1.28 -1.45 2.58
H 0.20 -0.11 2.93
H 2.20 -0.19 0.61
H 0.10 1.90 1.35
H 1.08 1.93 -0.12
H 1.85 2.11 1.46
H 1.24 0.05 -1.57
H 0.29 -1.46 -1.72
H -2.58 -0.20 -2.96
H -2.87 0.23 -1.28
H -1.93 -1.80 -0.73

## CC(C)C(=O)CC(=O)Cc1ccccc1, C13H16O2

Rotational constants (GHz): 1.280, 0.317, 0.274

31
CC(C)C(=O)CC(=O)Cc1ccccc1 C13H16O2
C 1.70 -2.42 -2.13
C 2.44 -1.53 -1.13
C 3.45 -2.32 -0.31
C 1.42 -0.84 -0.25
O 1.30 -1.09 0.93
C 0.51 0.17 -0.92
C -0.92 -0.35 -1.01
O -1.39 -0.68 -2.08
C -1.70 -0.45 0.28
C -1.90 0.91 0.90
C -2.82 1.80 0.35
C -2.98 3.07 0.90
C -2.23 3.46 2.00
C -1.30 2.57 2.55
C -1.14 1.31 2.00
H 0.96 -1.87 -2.71
H 2.41 -2.88 -2.81
H 1.17 -3.22 -1.60
H 2.95 -0.74 -1.69
H 2.94 -3.10 0.25
H 4.18 -2.78 -0.96
H 3.96 -1.68 0.41
H 0.51 1.07 -0.30
H 0.85 0.41 -1.93
H -2.66 -0.92 0.04
H -1.14 -1.09 0.96
H -3.41 1.50 -0.50
H -3.70 3.75 0.47
H -2.36 4.44 2.43
H -0.71 2.87 3.41
H -0.41 0.62 2.42